Conformers of CCOc1ccc(C)c(S)c1/C=N\[C@@H]1CC[C@H]1C(C)(C)C, calculated (isolated molecules, atoms numbered as in the SMILES, hydrogens last, from a machine-learned potential, ±0.4 kJ/mol)

conformer,shape,relative energy (kJ/mol)
1,C1-C2-O3-C4 -178°; C2-O3-C4-C5 -4°; C7-C9-S10-H32 -180°; C9-C11-C12-N13 70°; C12-N13-C14-C15 -134°,0.00
2,C1-C2-O3-C4 176°; C2-O3-C4-C5 6°; C7-C9-S10-H32 -176°; C9-C11-C12-N13 -92°; C12-N13-C14-C15 -96°,6.38
3,C1-C2-O3-C4 -178°; C2-O3-C4-C5 -1°; C7-C9-S10-H32 167°; C9-C11-C12-N13 113°; C12-N13-C14-C15 -51°,8.56
4,C1-C2-O3-C4 78°; C2-O3-C4-C5 4°; C7-C9-S10-H32 -179°; C9-C11-C12-N13 -83°; C12-N13-C14-C15 -89°,11.35